**Conformers, calculated (gas phase, atoms numbered as in the SMILES, hydrogens last, from a machine-learned potential, ±0.4 kJ/mol)**

OB(O)n1cnc2c1NCS2

| conformer | shape | relative energy (kJ/mol) |
| --- | --- | --- |
| 1 | H12-O1-B2-O3 3°; O1-B2-O3-H13 1°; O1-B2-N4-C5 -173° | 0.00 |
| 2 | H12-O1-B2-O3 -170°; O1-B2-O3-H13 -172°; O1-B2-N4-C5 -155° | 4.02 |

OB(O)n1nnc(F)c1OCF

| conformer | shape | relative energy (kJ/mol) |
| --- | --- | --- |
| 1 | H13-O1-B2-O3 -179°; O1-B2-O3-H14 180°; O1-B2-N4-N5 -179°; C7-C9-O10-C11 8°; C9-O10-C11-F12 71°; hydrogen bond O3-H···N5 2.27 Å | 0.00 |
| 2 | H13-O1-B2-O3 -179°; O1-B2-O3-H14 0°; O1-B2-N4-N5 -178°; C7-C9-O10-C11 5°; C9-O10-C11-F12 72° | 12.49 |
| 3 | H13-O1-B2-O3 -6°; O1-B2-O3-H14 -4°; O1-B2-N4-N5 162°; C7-C9-O10-C11 -97°; C9-O10-C11-F12 -154° | 44.20 |

OB(O)n1nnc(O)n1

| conformer | shape | relative energy (kJ/mol) |
| --- | --- | --- |
| 1 | H10-O1-B2-O3 0°; O1-B2-O3-H11 180°; O1-B2-N4-N5 180°; N6-C7-O8-H12 0° | 0.00 |
| 2 | H10-O1-B2-O3 0°; O1-B2-O3-H11 0°; O1-B2-N4-N5 -180°; N6-C7-O8-H12 -180° | 27.69 |

OB(O)n1nnc2c1[C@H](Nc1ccccc1)SC[C@@H]2O

| conformer | shape | relative energy (kJ/mol) |
| --- | --- | --- |
| 1 | H21-O1-B2-O3 -177°; O1-B2-O3-H22 -2°; O1-B2-N4-N5 -7°; C8-C9-N10-C11 173°; C9-N10-C11-C12 -17°; hydrogen bond O1-H···N5 2.26 Å | 0.00 |
| 2 | H21-O1-B2-O3 179°; O1-B2-O3-H22 -169°; O1-B2-N4-N5 8°; C8-C9-N10-C11 174°; C9-N10-C11-C12 -61°; hydrogen bond O1-H···N5 2.20 Å | 0.06 |
| 3 | H21-O1-B2-O3 -169°; O1-B2-O3-H22 177°; O1-B2-N4-N5 -165°; C8-C9-N10-C11 -67°; C9-N10-C11-C12 79°; hydrogen bond O3-H···N5 2.26 Å | 7.25 |
| 4 | H21-O1-B2-O3 -7°; O1-B2-O3-H22 -4°; O1-B2-N4-N5 162°; C8-C9-N10-C11 172°; C9-N10-C11-C12 -17° | 46.33 |
| 5 | H21-O1-B2-O3 -1°; O1-B2-O3-H22 -3°; O1-B2-N4-N5 -21°; C8-C9-N10-C11 -31°; C9-N10-C11-C12 -31° | 47.62 |